Calculated proton affinities (gas phase, 298.15 K, ±0.6 kcal/mol)

NCC(N)CC=O

| ion formed | atom | proton affinity (kcal/mol) |
| --- | --- | --- |
| NC(C[NH3+])CC=O | N | 230.2 |
| NCC([NH3+])CC=O | N | 230.1 |

NCCC(N)CC=O

| ion formed | atom | proton affinity (kcal/mol) |
| --- | --- | --- |
| NCCC([NH3+])CC=O | N | 237.5 |
| NC(CC=O)CC[NH3+] | N | 234.9 |

Nc1ccc(CC(CC=O)C2CCC2)cc1

| ion formed | atom | proton affinity (kcal/mol) |
| --- | --- | --- |
| [NH3+]c1ccc(CC(CC=O)C2CCC2)cc1 | N | 215.8 |

Nc1ccc(CC(Cl)CC=O)cc1

| ion formed | atom | proton affinity (kcal/mol) |
| --- | --- | --- |
| [NH3+]c1ccc(CC(Cl)CC=O)cc1 | N | 212.7 |

O=CCC(CC(F)(F)F)c1ccc([N+](=O)[O-])cc1

| ion formed | atom | proton affinity (kcal/mol) |
| --- | --- | --- |
| O=[N+]([O-])c1ccc(C(CC=[OH+])CC(F)(F)F)cc1 | O | 184.3 |

O=CCC(CC1CC1)C(F)F

| ion formed | atom | proton affinity (kcal/mol) |
| --- | --- | --- |
| [OH+]=CCC(CC1CC1)C(F)F | O | 191.8 |

O=CCC(CC1CC1)c1cccs1

| ion formed | atom | proton affinity (kcal/mol) |
| --- | --- | --- |
| [OH+]=CCC(CC1CC1)c1cccs1 | O | 198.9 |

O=CCC(CC1CCC1)c1ccco1

| ion formed | atom | proton affinity (kcal/mol) |
| --- | --- | --- |
| [OH+]=CCC(CC1CCC1)c1ccco1 | O | 202.4 |

O=CCC(CC1CCC1)c1ccncc1

| ion formed | atom | proton affinity (kcal/mol) |
| --- | --- | --- |
| O=CCC(CC1CCC1)c1cc[nH+]cc1 | N | 230.4 |
| [OH+]=CCC(CC1CCC1)c1ccncc1 | O | 194.1 |

O=CCC(CCC(=O)O)B(O)O

| ion formed | atom | proton affinity (kcal/mol) |
| --- | --- | --- |
| O=C(O)CCC(CC=[OH+])B(O)O | O | 197.7 |

O=CCC(CCO)B(O)O

| ion formed | atom | proton affinity (kcal/mol) |
| --- | --- | --- |
| O=CCC(CC[OH2+])B(O)O | O | 208.1 |
| OCCC(CC=[OH+])B(O)O | O | 196.1 |